# Bond dissociation enthalpy by substituent (calculated, isolated molecules, 298.15 K, from a machine-learned potential, ±1.9 kJ/mol)

substituent: molecule, product, bond dissociation enthalpy (kJ/mol)
tert-butyl: CC(C)CC(C)(C)C, [CH2]C(C)CC(C)(C)C + [H], 422.9
dimethylamino: CC(C)CN(C)C, [CH2]C(C)CN(C)C + [H], 425.1
ethyl: CCCC(C)C, [CH2]C(C)CCC + [H], 425.2
methoxy: COCC(C)C, [CH2]C(C)COC + [H], 425.7
isopropyl: CC(C)CC(C)C, [CH2]C(C)CC(C)C + [H], 425.8
carboxy: CC(C)CC(=O)O, [CH2]C(C)CC(=O)O + [H], 427.0
trifluoromethyl: CC(C)CC(F)(F)F, [CH2]C(C)CC(F)(F)F + [H], 427.3
cyano: CC(C)CC#N, [CH2]C(C)CC#N + [H], 427.5